Reaction enthalpies from bond strengths, computed (isolated molecules, 298.15 K, bond dissociation enthalpies in kJ/mol, from a machine-learned potential, ±1.9 kJ/mol):

C=CCC1CC1 + C → CC1CC1 + C=CC; broken C-C in C=CCC1CC1 351, C-H in C 438; formed C-C in CC1CC1 412, C-H in C=CC 366; ΔH 789 - 778 = 11 kJ/mol

C=CC(C)CCO + S → C=CC(C)CCS + O; broken C-O in C=CC(C)CCO 395, S-H in S 380; formed C-S in C=CC(C)CCS 314, O-H in O 496; ΔH 775 - 810 = -35 kJ/mol

COCC(O)=CC(C)=O + ClCl → Cl + COC(Cl)C(O)=CC(C)=O; broken H-C in COCC(O)=CC(C)=O 350, Cl-Cl in ClCl 242; formed H-Cl in Cl 431, C-Cl in COC(Cl)C(O)=CC(C)=O 289; ΔH 592 - 720 = -128 kJ/mol